**Deprotonation enthalpies of O=C(CC=NO)n1ncnn1, computed (isolated molecules, 298.15 K, from a machine-learned potential, ±0.5 kcal/mol)**

ion formed,atom,deprotonation enthalpy (kcal/mol)
O=C([CH-]C=NO)n1ncnn1,C,327.5